Computed reaction thermochemistry (gas phase, 298.15 K, ±2 kJ/mol):

reaction,type,reaction enthalpy (kJ/mol)
Cn1ncnc1[N+](=O)[O-] + O[N+](=O)[O-] ⇌ Cn1nc([N+](=O)[O-])nc1[N+](=O)[O-] + O,nitration of the aromatic ring with nitric acid,-81
Cn1ncnc1[N+](=O)[O-] + ClCl ⇌ Cn1nc(Cl)nc1[N+](=O)[O-] + Cl,chlorination of the aromatic ring,-107
Cn1ncnc1[N+](=O)[O-] + 3 [H][H] ⇌ Cn1ncnc1N + 2 O,reduction of the nitro group with hydrogen,-507
Cn1ncnc1[N+](=O)[O-] + ClCl ⇌ O=[N+]([O-])c1ncnn1CCl + Cl,chlorination of a saturated carbon,-103
Cn1ncnn1 + O[N+](=O)[O-] ⇌ Cn1nnc([N+](=O)[O-])n1 + O,nitration of the aromatic ring with nitric acid,-78
Cn1ncnn1 + ClCl ⇌ Cn1nnc(Cl)n1 + Cl,chlorination of the aromatic ring,-105
Cn1ncnn1 + ClCl ⇌ ClCn1ncnn1 + Cl,chlorination of a saturated carbon,-101
Cn1nnc(C#N)n1 + C ⇌ C#N + Cc1nnn(C)n1,exchange of groups with methane,-2
Cn1nnc(C#N)n1 + O ⇌ Cn1nnc(C(N)=O)n1,addition of water to the C≡N bond,-97
Cn1nnc(C#N)n1 + ClCl ⇌ N#Cc1nnn(CCl)n1 + Cl,chlorination of a saturated carbon,-97